Distorted molecules, calculated positions (Å), relaxed positions (Å), forces (eV/Å, ±0.009) and work on the way back, half of force times distance (eV). Atoms in the order of the SMILES, hydrogens last

## O=C(O)C/N=C\C=C\CF

18
positions, relaxed positions, forces, work
O 3.36 2.34 1.74 3.27 2.18 1.74 -0.47 -1.96 -2.14 0.18
C 3.17 1.33 1.00 3.01 1.21 1.08 -10.98 10.27 6.86 0.54
O 3.97 0.58 0.66 3.95 0.38 0.63 6.15 -11.41 -5.33 1.16
C 1.50 0.94 0.67 1.59 0.84 0.70 2.82 -0.54 -0.82 0.14
N 1.58 -0.36 -0.25 1.58 -0.38 -0.09 1.31 3.77 3.47 0.24
C 0.43 -0.79 -0.47 0.47 -0.86 -0.51 0.53 -1.73 -1.02 0.09
C -0.91 -0.37 -0.22 -0.86 -0.31 -0.29 7.84 -1.16 0.07 0.16
C -1.72 -1.03 -0.85 -1.94 -0.93 -0.79 -12.22 -4.36 -1.59 1.08
C -3.33 -0.65 -0.56 -3.34 -0.45 -0.62 10.32 13.77 -11.31 1.66
F -3.34 0.86 0.06 -3.38 0.70 0.13 -0.11 -4.15 -0.88 0.30
H 3.38 -0.27 0.29 3.47 -0.31 0.13 1.95 2.32 0.37 0.01
H 0.92 0.71 1.67 1.02 0.73 1.62 1.14 0.92 -2.21 0.12
H 1.21 1.78 -0.04 1.17 1.69 0.15 -0.28 -0.91 1.52 0.19
H 0.49 -1.66 -1.04 0.53 -1.77 -1.10 -0.27 -1.81 -1.14 0.13
H -0.94 0.47 0.22 -0.99 0.59 0.29 -1.63 6.01 3.47 0.52
H -1.81 -2.03 -1.33 -1.82 -1.84 -1.37 1.37 0.84 0.04 0.07
H -3.72 -0.31 -1.72 -3.79 -0.24 -1.59 0.58 -1.30 3.44 0.16
H -3.85 -1.22 -0.14 -3.94 -1.21 -0.11 -8.05 -8.56 7.20 0.43

Sum of the work: 7.19 eV. Energy above the relaxed shape: 7.09 eV

## C[S@@](=O)[C@H]1C(=O)NC(=O)[C@H]1C(N)=O

21
positions, relaxed positions, forces, work
C -1.41 1.04 2.16 -1.41 1.04 2.16 -0.09 0.10 0.02 0.00
S -1.63 0.67 0.42 -1.63 0.67 0.42 0.05 -0.24 0.29 0.00
O -0.87 1.67 -0.37 -0.87 1.67 -0.37 0.06 -0.20 0.05 0.00
C -0.60 -0.92 0.41 -0.60 -0.88 0.34 0.36 2.48 -5.60 0.25
C -1.30 -1.69 -0.75 -1.30 -1.69 -0.75 0.08 -0.20 0.93 0.00
O -2.26 -2.40 -0.64 -2.26 -2.40 -0.64 -0.10 -0.03 -0.18 0.00
N -0.64 -1.38 -1.93 -0.64 -1.38 -1.93 0.05 0.15 0.27 0.00
C 0.52 -0.65 -1.76 0.52 -0.65 -1.76 -0.22 -0.04 0.15 0.00
O 1.21 -0.22 -2.66 1.21 -0.22 -2.66 0.00 0.00 0.07 0.00
C 0.78 -0.60 -0.26 0.78 -0.60 -0.26 -0.28 -0.27 0.75 0.00
C 1.57 0.56 0.32 1.57 0.56 0.32 0.02 -0.04 0.01 0.00
N 2.35 1.23 -0.54 2.35 1.23 -0.54 0.00 0.01 0.02 0.00
O 1.56 0.74 1.53 1.56 0.74 1.53 0.00 0.01 -0.02 0.00
H -1.87 0.24 2.73 -1.87 0.24 2.73 0.00 0.01 -0.01 0.00
H -1.94 1.97 2.33 -1.94 1.97 2.33 0.01 0.01 0.04 0.00
H -0.35 1.14 2.39 -0.35 1.14 2.39 0.00 -0.01 -0.02 0.00
H -0.62 -1.39 1.30 -0.62 -1.39 1.30 0.00 -1.77 3.24 0.00
H -0.98 -1.66 -2.84 -0.98 -1.66 -2.84 -0.04 0.01 0.05 0.00
H 1.39 -1.49 -0.06 1.39 -1.49 -0.06 0.10 0.02 -0.06 0.00
H 2.85 2.02 -0.18 2.85 2.02 -0.18 -0.01 -0.01 -0.01 0.00
H 2.23 1.10 -1.53 2.23 1.10 -1.53 0.01 0.01 0.00 0.00

Sum of the work: 0.25 eV. Energy above the relaxed shape: 0.25 eV

## O=C(O)C[C@@H](CCCO)C(=O)O

24
positions, relaxed positions, forces, work
O 2.20 -2.63 -0.81 2.26 -2.60 -0.80 10.97 3.14 -4.65 0.35
C 1.21 -2.92 -0.41 1.17 -2.89 -0.40 -9.54 1.05 4.09 0.23
O 0.86 -4.13 -0.15 0.79 -4.17 -0.17 -2.29 -2.41 1.01 0.12
C 0.12 -1.86 -0.05 0.07 -1.92 -0.08 -1.81 -2.57 -0.38 0.13
C 0.51 -0.43 -0.31 0.48 -0.47 -0.30 -0.10 -0.05 1.54 0.01
C -0.65 0.53 0.04 -0.69 0.46 0.05 -1.01 -2.00 0.32 0.09
C -0.43 1.92 -0.35 -0.45 1.92 -0.34 -1.21 1.50 -0.24 0.01
C -1.59 2.84 0.00 -1.62 2.80 0.01 -2.51 -6.17 0.54 0.16
O -2.80 2.37 -0.69 -2.75 2.33 -0.72 6.85 -4.10 -1.50 0.28
C 1.73 -0.03 0.54 1.69 -0.08 0.50 -3.77 -3.23 -0.24 0.16
O 2.49 0.74 0.15 2.51 0.73 0.17 3.75 3.33 -0.84 0.01
O 1.75 -0.66 1.74 1.73 -0.70 1.71 -1.00 -0.38 -0.37 0.02
H 1.55 -4.73 -0.40 1.55 -4.72 -0.39 0.74 -0.41 -0.25 0.00
H -0.21 -2.06 0.99 -0.25 -2.09 0.95 0.30 0.31 -0.52 0.00
H -0.80 -2.17 -0.68 -0.79 -2.17 -0.71 1.19 0.67 0.74 -0.01
H 0.79 -0.34 -1.35 0.76 -0.32 -1.34 0.26 0.33 -0.30 0.00
H -0.94 0.45 1.10 -0.89 0.39 1.12 0.57 0.01 0.09 0.01
H -1.55 0.15 -0.43 -1.58 0.10 -0.47 -0.12 -0.17 -0.47 0.02
H -0.32 1.99 -1.42 -0.26 1.98 -1.41 0.69 0.12 -0.21 0.02
H 0.38 2.28 0.23 0.44 2.30 0.16 1.17 0.65 -0.16 0.05
H -1.39 3.77 -0.20 -1.40 3.83 -0.25 1.11 5.40 -1.42 0.19
H -1.82 2.73 1.03 -1.82 2.75 1.09 0.11 0.13 1.14 0.04
H -3.49 2.86 -0.54 -3.50 2.90 -0.53 -5.48 4.35 1.50 0.12
H 2.55 -0.44 2.19 2.52 -0.37 2.15 1.14 0.49 0.58 -0.01

Sum of the work: 2.00 eV. Energy above the relaxed shape: 1.94 eV